Enthalpies of homolysis of O=C(O)C1CCSCS1 (computed, isolated molecules, 298.15 K, some bonds left out, ±0.5 kcal/mol):

bond,radicals formed,enthalpy of homolysis (kcal/mol)
C-C,O=[C]O + [CH]1CCSCS1,84.1
C-H,O=C(O)C1CCS[CH]S1 + hydrogen atom ([H]),89.7
C-H,O=C(O)C1C[CH]SCS1 + hydrogen atom ([H]),94.5
C-H,O=C(O)C1[CH]CSCS1 + hydrogen atom ([H]),96.9
O-H,[O]C(=O)C1CCSCS1 + hydrogen atom ([H]),104.2
C-O,O=[C]C1CCSCS1 + hydroxyl radical ([OH]),108.6